**Isomers (calculated, isolated molecules, 298.15 K)**

C15H20N2O4S3 (±1.4 kJ/mol)

isomer	enthalpy above the lowest of these (kJ/mol)
ONc1cc(O[C@@H]2CC[C@H]3OCOC[C@H]3CSC2)nc2c1SCS2	0.0
ONc1cc(O[C@@H]2CC[C@@H]3OCOC[C@@H]3CSC2)nc2c1SCS2	3.8
ONc1cc(O[C@@H]2CC[C@H]3OCOC[C@@H]3CSC2)nc2c1SCS2	5.1
ONc1cc(O[C@@H]2CC[C@@H]3OCOC[C@H]3CSC2)nc2c1SCS2	20.2

C13H26FPS (±1.1 kJ/mol)

isomer	enthalpy above the lowest of these (kJ/mol)
C[C@@H](CC(C)(C)CF)[C@@H]1CCS[C@H]1P(C)C	0.0
C[C@@H](CC(C)(C)CF)[C@H]1CCS[C@@H]1P(C)C	1.3
C[C@@H](CC(C)(C)CF)[C@H]1CCS[C@H]1P(C)C	12.9
C[C@@H](CC(C)(C)CF)[C@@H]1CCS[C@@H]1P(C)C	13.6

C11H11NO3S (±3 kJ/mol)

isomer	enthalpy above the lowest of these (kJ/mol)
Cc1cc(O)c2ccc(S(N)(=O)=O)cc2c1	0.0
C#Cc1cccc(NC(=O)CS(C)(=O)=O)c1	170.0

C10H10ClNO2 (±1 kJ/mol)

isomer	enthalpy above the lowest of these (kJ/mol)
Nc1ccc(COC(=O)/C=C/Cl)cc1	0.0
Nc1ccc(COC(=O)/C=C\Cl)cc1	13.0

C4H11NO2S2 (±1.7 kJ/mol)

isomer	enthalpy above the lowest of these (kJ/mol)
CCCS(=O)(=O)NCS	0.0
CS(=O)(=O)C[C@@H](N)CS	1.7
CCCNS(=O)(=O)CS	3.0
CCNS(=O)(=O)CSC	5.7
CSC[C@@H](N)S(C)(=O)=O	9.5
CS[C@@H](N)CS(C)(=O)=O	12.6
CSCNCS(C)(=O)=O	41.5

C8H13NO (±0.8 kJ/mol)

isomer	enthalpy above the lowest of these (kJ/mol)
C=CC/C=C/N[C@@H](O)C=C	0.0
C=CC/C=C\N[C@@H](O)C=C	2.3

C13H24N4O5S2 (±1.4 kJ/mol)

isomer	enthalpy above the lowest of these (kJ/mol)
CS(=O)(=O)[C@@]12CCN[C@]1(SC[C@@H]1NCCCN[C@H]1[N+](=O)[O-])OCC2	0.0
CS(=O)(=O)[C@@]12CCN[C@]1(SC[C@@H]1NCCCN[C@@H]1[N+](=O)[O-])OCC2	21.1
CS(=O)(=O)[C@@]12CCN[C@@]1(SC[C@@H]1NCCCN[C@H]1[N+](=O)[O-])OCC2	64.4
CS(=O)(=O)[C@@]12CCN[C@@]1(SC[C@H]1NCCCN[C@H]1[N+](=O)[O-])OCC2	74.3

C10H16O2 (±0.9 kJ/mol)

isomer	enthalpy above the lowest of these (kJ/mol)
CC(C)/C=C/C(=O)OCC1CC1	0.0
CC(C)/C=C\C(=O)OCC1CC1	7.9